# Deprotonation enthalpies, calculated (isolated molecules, 298.15 K, ±0.02 eV)

## COC(=O)C[SiH2]C(F)(F)F

| ion formed | atom | deprotonation enthalpy (eV) |
| --- | --- | --- |
| COC(=O)[CH-][SiH2]C(F)(F)F | C | 14.979 |

## COC(=O)C[SiH2]c1ccccc1

| ion formed | atom | deprotonation enthalpy (eV) |
| --- | --- | --- |
| COC(=O)[CH-][SiH2]c1ccccc1 | C | 15.354 |

## COC(=O)C[SiH2]c1ccco1

| ion formed | atom | deprotonation enthalpy (eV) |
| --- | --- | --- |
| COC(=O)[CH-][SiH2]c1ccco1 | C | 15.332 |